## Tautomers (computed, gas phase, 298.15 K, from a machine-learned potential, ±1.5 kJ/mol)

tautomer A	tautomer B	ΔH (A to B) (kJ/mol)	ΔG (A to B) (kJ/mol)	B at equilibrium (%)
CC(C)c1cc(Cl)n[nH]1	CC(C)c1cc(Cl)[nH]n1	3.6	3.4	20
C=CC=C(O)SC	C=CCC(=O)SC	-60.9	-61.8	>99